# Reaction enthalpies from bond strengths, calculated (isolated molecules, 298.15 K, bond dissociation enthalpies in kcal/mol, ±0.5 kcal/mol)

C#Cc1ccc(S)nc1 + F -> C#CF + Sc1ccccn1; broken C-C in C#Cc1ccc(S)nc1 140.8, F-H in F 136.3; formed C-F in C#CF 129.6, C-H in Sc1ccccn1 114.1; ΔH 277.1 - 243.7 = 33.4 kcal/mol

C#Cc1ccc([N+](=O)[O-])cn1 + Cl -> O=[N+]([O-])c1ccc(Cl)nc1 + C#C; broken C-C in C#Cc1ccc([N+](=O)[O-])cn1 133.6, Cl-H in Cl 103.0; formed C-Cl in O=[N+]([O-])c1ccc(Cl)nc1 92.9, C-H in C#C 133.2; ΔH 236.6 - 226.1 = 10.5 kcal/mol